Conformers (calculated, isolated molecules, atoms numbered as in the SMILES, hydrogens last, from a machine-learned potential, ±0.004 eV):

CP(C)[C@@H]1NC[C@@H]2NCCC[C@@H]21:

conformer: shape | energy above the lowest (eV)
- 1: C1-P2-C4-N5 -70°; C6 on C7 axial; C4 on C12 equatorial | 0.000
- 2: C1-P2-C4-N5 38°; C6 on C7 axial; C4 on C12 equatorial | 0.013
- 3: C1-P2-C4-N5 38°; C6 on C7 axial; C4 on C12 equatorial | 0.064
- 4: C1-P2-C4-N5 39° | 0.090
- 5: C1-P2-C4-N5 167°; C6 on C7 axial; C4 on C12 equatorial | 0.123

CP(C)[C@@H]1NC[C@H]2NCCC[C@@H]12:

- 1: C1-P2-C4-N5 -57°; C6 on C7 equatorial; C4 on C12 axial | 0.000
- 2: C1-P2-C4-N5 -54°; C6 on C7 equatorial; C4 on C12 axial | 0.134
- 3: C1-P2-C4-N5 -165°; C6 on C7 equatorial; C4 on C12 axial | 0.144
- 4: C1-P2-C4-N5 -49°; C6 on C7 axial; C4 on C12 equatorial | 0.163
- 5: C1-P2-C4-N5 56°; C6 on C7 axial; C4 on C12 equatorial | 0.221